**Computed vibrations of O=[N+]([O-])[C@@H]1N[C@H]1c1ccncc1, C7H7N3O2 (gas phase, harmonic)**

Harmonic vibrations (cm^-1): 37, 71, 90, 135, 221, 266, 334, 384, 416, 498, 550, 592, 675, 721, 725, 757, 822, 838, 887, 891, 922, 963, 986, 1007, 1009, 1053, 1088, 1093, 1106, 1153, 1192, 1229, 1244, 1271, 1298, 1313, 1362, 1398, 1438, 1466, 1536, 1613, 1619, 1651, 3160, 3176, 3179, 3194, 3212, 3229, 3502
Zero-point energy: 374 kJ/mol
Entropy at 298.15 K (vibrations below 60 cm^-1 counted as 60): 411.8 J/(mol K)
Rotational constants (GHz): 2.705, 0.465, 0.445